A relaxed molecule: calculated positions (Å); atoms in the order of the SMILES, hydrogens last

CC(C)(C)[C@@H](O)/C=C\C(=O)S(C)(=O)=O

atom  x (Å)   y (Å)   z (Å)
C1    1.695   -1.343  0.487
C2    0.384   -1.464  1.259
C3    -0.113  -2.907  1.223
C4    0.602   -1.045  2.711
C5    -0.686  -0.535  0.650
O6    -0.193  0.792   0.679
C7    -1.085  -0.927  -0.742
C8    -0.783  -0.243  -1.845
C9    0.007   1.014   -1.877
O10   1.171   1.133   -2.133
S11   -1.023  2.556   -1.820
C12   0.197   3.822   -1.731
O13   -1.812  2.594   -0.613
O14   -1.690  2.612   -3.089
H15   2.064   -0.319  0.503
H16   1.574   -1.642  -0.554
H17   2.447   -1.989  0.939
H18   0.580   -3.546  1.773
H19   -1.094  -3.003  1.691
H20   -0.175  -3.291  0.205
H21   -0.322  -1.140  3.286
H22   0.940   -0.014  2.773
H23   1.353   -1.686  3.175
H24   -1.577  -0.613  1.285
H25   -0.937  1.399   0.567
H26   -1.655  -1.841  -0.850
H27   -1.109  -0.585  -2.819
H28   0.764   3.695   -0.814
H29   -0.363  4.755   -1.718
H30   0.839   3.762   -2.603